Calculated electron affinities of radicals (gas phase, 298.15 K, ±0.5 kcal/mol)

radical: anion, electron affinity (kcal/mol)
- CNC(=O)[CH]C(C)(C)C: CNC(=O)[CH-]C(C)(C)C, 34.6
- [NH]CCOC(=O)C(O)[N+](=O)[O-]: [NH-]CCOC(=O)C(O)[N+](=O)[O-], 35.0
- C[N]c1ccccc1O: C[N-]c1ccccc1O, 40.4
- [CH2]C(=O)N1CCOC(C=C)C1: C=CC1CN(C([CH2-])=O)CCO1, 42.1
- CNc1ccccc1[O]: CNc1ccccc1[O-], 43.3
- [CH2]C(=O)ON=CC1CC1: [CH2-]C(=O)ON=CC1CC1, 43.3
- Cc1cccc(NC(=O)[CH]c2ccccc2)c1: Cc1cccc(NC(=O)[CH-]c2ccccc2)c1, 48.2
- [NH]C(=O)c1c[nH]c(CN)n1: [NH-]C(=O)c1c[nH]c(CN)n1, 60.9
- C[N]C(=O)CC(C)(C)C: C[N-]C(=O)CC(C)(C)C, 62.1
- [N-]=[N+]=NC(=O)[CH]c1ccc(Cl)cc1: [N-]=[N+]=NC(=O)[CH-]c1ccc(Cl)cc1, 63.6
- Cc1cccc([N]C(=O)Cc2ccccc2)c1: Cc1cccc([N-]C(=O)Cc2ccccc2)c1, 64.9
- NCC(=O)C=C([O])Cc1ccccc1: NCC(=O)C=C([O-])Cc1ccccc1, 72.2
- NCC1=NC(C(N)=O)=C[N]1: NCc1nc(C(N)=O)c[n-]1, 73.3